Computed conformers (gas phase, atoms numbered as in the SMILES, hydrogens last, ±0.1 kcal/mol):

CN(C)[C@@H]1C[C@@H]1/C=C/c1ccc(F)cc1

conformer  shape                                                  relative energy (kcal/mol)
1          C1-N2-C4-C5 154°; C5-C6-C7-C8 144°; C7-C8-C9-C10 173°  0.00
2          C1-N2-C4-C5 153°; C5-C6-C7-C8 144°; C7-C8-C9-C10 169°  0.01
3          C1-N2-C4-C5 152°; C5-C6-C7-C8 -15°; C7-C8-C9-C10 19°   2.38
4          C1-N2-C4-C5 3°; C5-C6-C7-C8 148°; C7-C8-C9-C10 164°    5.85

CN(C)[C@@H]1C[C@@H]1/C=C\c1ccc(F)cc1

conformer  shape                                                   relative energy (kcal/mol)
1          C1-N2-C4-C5 155°; C5-C6-C7-C8 131°; C7-C8-C9-C10 144°   0.00
2          C1-N2-C4-C5 156°; C5-C6-C7-C8 127°; C7-C8-C9-C10 147°   0.03
3          C1-N2-C4-C5 153°; C5-C6-C7-C8 162°; C7-C8-C9-C10 37°    0.05
4          C1-N2-C4-C5 153°; C5-C6-C7-C8 156°; C7-C8-C9-C10 -140°  0.09

CN(C)[C@@H]1C[C@H]1/C=C/c1ccc(F)cc1

conformer  shape                                                   relative energy (kcal/mol)
1          C1-N2-C4-C5 153°; C5-C6-C7-C8 -145°; C7-C8-C9-C10 10°   0.00
2          C1-N2-C4-C5 153°; C5-C6-C7-C8 -146°; C7-C8-C9-C10 171°  0.01
3          C1-N2-C4-C5 154°; C5-C6-C7-C8 98°; C7-C8-C9-C10 19°     1.34